# Bond strengths, computed (gas phase, 298.15 K, some bonds left out, machine-learned potential, ±2 kJ/mol)

## O=Cc1cc(F)cs1

bond	radicals formed	bond dissociation enthalpy (kJ/mol)
C-C	[CH]=O + Fc1c[c]sc1	435.1
C-F	O=Cc1c[c]cs1 + [F]	524.0
C-H	O=[C]c1cc(F)cs1 + [H]	379.0
C-H	O=Cc1[c]c(F)cs1 + [H]	492.9
C-H	O=Cc1cc(F)[c]s1 + [H]	501.0

## O=C1CCC(S)CC1O

bond	radicals formed	bond dissociation enthalpy (kJ/mol)
C-S	O=C1CC[CH]CC1O + [SH]	309.2
C-O	O=C1[CH]CC(S)CC1 + [OH]	375.1
C-H	O=C1[CH]CC(S)CC1O + [H]	387.8
C-H	O=C1C[CH]C(S)CC1O + [H]	417.4
C-H	O=C1CC[C](S)CC1O + [H]	389.2
S-H	O=C1CCC([S])CC1O + [H]	366.0
C-H	O=C1CCC(S)[CH]C1O + [H]	414.5
C-H	O=C1CCC(S)C[C]1O + [H]	328.0
O-H	[O]C1CC(S)CCC1=O + [H]	449.7

## CCN1CNCC(N)C1

bond	radicals formed	bond dissociation enthalpy (kJ/mol)
C-C	[CH3] + [CH2]N1CNCC(N)C1	348.3
C-N	[CH2]C + NC1C[N]CNC1	337.2
C-N	CCN1C[CH]CNC1 + [NH2]	368.7
C-H	[CH2]CN1CNCC(N)C1 + [H]	423.0
C-H	C[CH]N1CNCC(N)C1 + [H]	386.4
C-H	CCN1[CH]NCC(N)C1 + [H]	387.6
N-H	CCN1C[N]CC(N)C1 + [H]	410.1
C-H	CCN1CNC[C](N)C1 + [H]	389.4
N-H	CCN1CNCC([NH])C1 + [H]	419.8
C-H	CCN1[CH]C(N)CNC1 + [H]	386.3

## CCC1(C)CCN1

bond	radicals formed	bond dissociation enthalpy (kJ/mol)
C-C	[CH3] + [CH2]C1(C)CCN1	372.0
C-C	[CH2]C + C[C]1CCN1	350.7
C-C	CC[C]1CCN1 + [CH3]	354.9
C-H	[CH2]CC1(C)CCN1 + [H]	422.9
C-H	C[CH]C1(C)CCN1 + [H]	410.8
C-H	[CH2]C1(CC)CCN1 + [H]	422.0
C-H	CCC1(C)[CH]CN1 + [H]	426.2
C-H	CCC1(C)C[CH]N1 + [H]	391.8
N-H	CCC1(C)CC[N]1 + [H]	394.9